## Calculated enthalpies of homolysis of CC(=O)Oc1cccc(C(=O)CBr)c1 (gas phase, 298.15 K, machine-learned potential, ±0.6 kcal/mol)

{"bond": "C-Br", "radicals_formed": "[CH2]C(=O)c1cccc(OC(C)=O)c1 + bromine atom ([Br])", "enthalpy_of_homolysis_kcal_per_mol": 62.6}
{"bond": "C-O", "radicals_formed": "acetyl radical (C[C]=O) + [O]c1cccc(C(=O)CBr)c1", "enthalpy_of_homolysis_kcal_per_mol": 77.5}
{"bond": "C-C", "radicals_formed": "CC(=O)Oc1cccc([C]=O)c1 + [CH2]Br", "enthalpy_of_homolysis_kcal_per_mol": 81.8}
{"bond": "C-H", "radicals_formed": "CC(=O)Oc1cccc(C(=O)[CH]Br)c1 + hydrogen atom ([H])", "enthalpy_of_homolysis_kcal_per_mol": 91.8}
{"bond": "C-C", "radicals_formed": "methyl radical ([CH3]) + O=[C]Oc1cccc(C(=O)CBr)c1", "enthalpy_of_homolysis_kcal_per_mol": 94.1}
{"bond": "C-C", "radicals_formed": "CC(=O)Oc1c[c]ccc1 + O=[C]CBr", "enthalpy_of_homolysis_kcal_per_mol": 97.5}
{"bond": "C-H", "radicals_formed": "[CH2]C(=O)Oc1cccc(C(=O)CBr)c1 + hydrogen atom ([H])", "enthalpy_of_homolysis_kcal_per_mol": 98.5}
{"bond": "C-O", "radicals_formed": "CC([O])=O + O=C(CBr)c1c[c]ccc1", "enthalpy_of_homolysis_kcal_per_mol": 100.3}
{"bond": "C-H", "radicals_formed": "CC(=O)Oc1[c]c(C(=O)CBr)ccc1 + hydrogen atom ([H])", "enthalpy_of_homolysis_kcal_per_mol": 112.3}
{"bond": "C-H", "radicals_formed": "CC(=O)Oc1cc[c]c(C(=O)CBr)c1 + hydrogen atom ([H])", "enthalpy_of_homolysis_kcal_per_mol": 112.9}
{"bond": "C-H", "radicals_formed": "CC(=O)Oc1c[c]cc(C(=O)CBr)c1 + hydrogen atom ([H])", "enthalpy_of_homolysis_kcal_per_mol": 113.2}
{"bond": "C-H", "radicals_formed": "CC(=O)Oc1[c]ccc(C(=O)CBr)c1 + hydrogen atom ([H])", "enthalpy_of_homolysis_kcal_per_mol": 114.1}